Tautomeric equilibria (calculated, gas phase, 298.15 K, ±0.016 eV):

tautomer A: tautomer B; ΔH (A to B) (eV); ΔG (A to B) (eV); B at equilibrium (%)
NCc1nc(N)c[nH]1: NCc1ncc(N)[nH]1; 0.108; 0.101; 2